Bond lengths and angles of COC(=O)C[C@H](CO)N=O, computed (gas phase, atoms numbered as in the SMILES, hydrogens last)

bond: length (Å)
C1-O2: 1.436
O2-C3: 1.334
C3=O4: 1.211
C3-C5: 1.503
C5-C6: 1.522
C6-C7: 1.535
C7-O8: 1.406
C6-N9: 1.496
N9=O10: 1.205

angle: value (degrees)
C1-O2-C3: 114.7
O2-C3-O4: 123.2
O2-C3-C5: 112.1
O4-C3-C5: 124.7
C3-C5-C6: 111.4
C5-C6-C7: 115.5
C5-C6-N9: 112.5
C7-C6-N9: 105.1
C6-C7-O8: 113.0
C6-N9-O10: 114.7